## Reaction enthalpies from bond strengths (calculated, gas phase, 298.15 K, bond dissociation enthalpies in kJ/mol, ±1.9 kJ/mol)

CN(C)CC(=N)N + Br -> CN(C)CBr + N=CN; broken C-C in CN(C)CC(=N)N 350, Br-H in Br 365; formed C-Br in CN(C)CBr 290, C-H in N=CN 410; ΔH 715 - 700 = 15 kJ/mol

COC(=O)CC(=N)N + [H][H] -> CO + N=C(N)CC=O; broken O-C in COC(=O)CC(=N)N 423, H-H in [H][H] 435; formed O-H in CO 438, C-H in N=C(N)CC=O 374; ΔH 858 - 812 = 46 kJ/mol